Computed conformers (gas phase, atoms numbered as in the SMILES, hydrogens last, machine-learned potential, ±0.004 eV)

**O=CNc1cccnc1**

conformer	shape	ΔE (eV)
1	O1-C2-N3-C4 -1°; C2-N3-C4-C5 1°	0.000
2	O1-C2-N3-C4 0°; C2-N3-C4-C5 -180°	0.058

**CN(C)[C@H]1CCC[C@H](C=O)O1**

conformer	shape	ΔE (eV)
1	C1-N2-C4-C5 171°; C7-C8-C9-O10 25°; N2 on C4 equatorial; C9 on C8 axial	0.000
2	C1-N2-C4-C5 55°; C7-C8-C9-O10 26°; N2 on C4 equatorial; C9 on C8 axial	0.107
3	C1-N2-C4-C5 54°; C7-C8-C9-O10 -128°; N2 on C4 equatorial; C9 on C8 axial	0.167
4	C1-N2-C4-C5 166°; C7-C8-C9-O10 79°	0.183
5	C1-N2-C4-C5 -53°; C7-C8-C9-O10 -121°; N2 on C4 equatorial; C9 on C8 axial	0.201